# Bonds broken and formed (computed, gas phase, 298.15 K, bond dissociation enthalpies in kJ/mol, from a machine-learned potential, ±2 kJ/mol)

CS(=O)C(N)(O)CC1CCC1 + methane (C) -> dimethyl sulfoxide (CS(C)=O) + NC(O)CC1CCC1
Broken: S-C in CS(=O)C(N)(O)CC1CCC1 226.1, C-H in methane (C) 438.0
Formed: S-C in dimethyl sulfoxide (CS(C)=O) 227.0, C-H in NC(O)CC1CCC1 395.0
ΔH = 664.1 - 622.0 = 42.1 kJ/mol

CS(=O)CC(N)O + ammonia (N) -> NC(N)O + dimethyl sulfoxide (CS(C)=O)
Broken: C-C in CS(=O)CC(N)O 374.2, N-H in ammonia (N) 448.6
Formed: C-N in NC(N)O 379.2, C-H in dimethyl sulfoxide (CS(C)=O) 424.5
ΔH = 822.8 - 803.7 = 19.1 kJ/mol

CSC(C)(N)O + methane (C) -> methanol (CO) + CSC(C)N
Broken: O-C in CSC(C)(N)O 382.5, C-H in methane (C) 438.0
Formed: O-C in methanol (CO) 384.1, C-H in CSC(C)N 374.8
ΔH = 820.5 - 758.9 = 61.6 kJ/mol

CSC(N)(O)CO + hydrogen ([H][H]) -> ammonia (N) + CSC(O)CO
Broken: N-C in CSC(N)(O)CO 362.6, H-H in hydrogen ([H][H]) 435.4
Formed: N-H in ammonia (N) 448.6, C-H in CSC(O)CO 386.7
ΔH = 798.0 - 835.3 = -37.3 kJ/mol

CSCC(N)(O)P(C)C + hydrogen peroxide (OO) -> hydroxylamine (NO) + CSCC(O)(O)P(C)C
Broken: N-C in CSCC(N)(O)P(C)C 348.0, O-O in hydrogen peroxide (OO) 209.5
Formed: N-O in hydroxylamine (NO) 265.9, C-O in CSCC(O)(O)P(C)C 395.2
ΔH = 557.5 - 661.1 = -103.6 kJ/mol

Cc1ccc(C(C)(N)O)cc1 + hydrogen chloride (Cl) -> CC(N)(O)Cl + toluene (Cc1ccccc1)
Broken: C-C in Cc1ccc(C(C)(N)O)cc1 412.5, Cl-H in hydrogen chloride (Cl) 431.1
Formed: C-Cl in CC(N)(O)Cl 352.3, C-H in toluene (Cc1ccccc1) 472.4
ΔH = 843.6 - 824.7 = 18.9 kJ/mol

Cc1ccc(C(N)(O)CC(C)C)cc1 + chloromethane (CCl) -> methane (C) + Cc1ccc(C(N)(O)C(Cl)C(C)C)cc1
Broken: H-C in Cc1ccc(C(N)(O)CC(C)C)cc1 412.8, C-Cl in chloromethane (CCl) 349.7
Formed: H-C in methane (C) 438.0, C-Cl in Cc1ccc(C(N)(O)C(Cl)C(C)C)cc1 360.8
ΔH = 762.5 - 798.8 = -36.3 kJ/mol

Cc1ccc(C(N)(O)CC(N)=O)cc1 + ammonia (N) -> NCC(N)=O + Cc1ccc(C(N)O)cc1
Broken: C-C in Cc1ccc(C(N)(O)CC(N)=O)cc1 315.6, N-H in ammonia (N) 448.6
Formed: C-N in NCC(N)=O 352.4, C-H in Cc1ccc(C(N)O)cc1 342.6
ΔH = 764.2 - 695.0 = 69.2 kJ/mol